Computed conformers of CC(=O)NCCN(/C=C\c1ccoc1)[C@@]1(F)SCC[C@@H]1C(N)=O (isolated molecules, atoms numbered as in the SMILES, hydrogens last, ±0.1 kcal/mol)

conformer  shape                                                                                                                       ΔE (kcal/mol)
1          C1-C2-N4-C5 -178°; C2-N4-C5-C6 80°; N4-C5-C6-N7 59°; C5-C6-N7-C8 65°; C6-N7-C8-C9 -112°                                     0.00
2          C1-C2-N4-C5 178°; C2-N4-C5-C6 -77°; N4-C5-C6-N7 -160°; C5-C6-N7-C8 -125°; C6-N7-C8-C9 82°; hydrogen bond N4-H···O23 2.29 Å  2.39
3          C1-C2-N4-C5 -178°; C2-N4-C5-C6 -78°; N4-C5-C6-N7 -168°; C5-C6-N7-C8 72°; C6-N7-C8-C9 71°                                    2.80
4          C1-C2-N4-C5 -172°; C2-N4-C5-C6 122°; N4-C5-C6-N7 -45°; C5-C6-N7-C8 80°; C6-N7-C8-C9 61°                                     3.15
5          C1-C2-N4-C5 179°; C2-N4-C5-C6 78°; N4-C5-C6-N7 -170°; C5-C6-N7-C8 69°; C6-N7-C8-C9 74°                                      3.54